# Conformers (calculated, isolated molecules, atoms numbered as in the SMILES, hydrogens last, from a machine-learned potential, ±0.1 kcal/mol)

## C#Cc1cc(NC(C)=O)no1

{"conformer": "1", "shape": "C4-C5-N6-C7 2°; C5-N6-C7-C8 179°", "relative_energy_kcal_per_mol": 0.00}
{"conformer": "2", "shape": "C4-C5-N6-C7 179°; C5-N6-C7-C8 1°", "relative_energy_kcal_per_mol": 3.20}
{"conformer": "3", "shape": "C4-C5-N6-C7 -2°; C5-N6-C7-C8 0°", "relative_energy_kcal_per_mol": 3.92}
{"conformer": "4", "shape": "C4-C5-N6-C7 178°; C5-N6-C7-C8 -178°", "relative_energy_kcal_per_mol": 7.19}

## C#Cc1cc(S)no1

{"conformer": "1", "shape": "C4-C5-S6-H11 -180°", "relative_energy_kcal_per_mol": 0.00}
{"conformer": "2", "shape": "C4-C5-S6-H11 0°", "relative_energy_kcal_per_mol": 1.25}

## C=Cc1cc(Br)no1

{"conformer": "1", "shape": "C1-C2-C3-C4 -180°", "relative_energy_kcal_per_mol": 0.00}
{"conformer": "2", "shape": "C1-C2-C3-C4 2°", "relative_energy_kcal_per_mol": 0.75}

## C=Cc1cc(C(C)=O)no1

{"conformer": "1", "shape": "C1-C2-C3-C4 180°; C4-C5-C6-C7 180°", "relative_energy_kcal_per_mol": 0.00}
{"conformer": "2", "shape": "C1-C2-C3-C4 -1°; C4-C5-C6-C7 -180°", "relative_energy_kcal_per_mol": 0.75}
{"conformer": "3", "shape": "C1-C2-C3-C4 180°; C4-C5-C6-C7 1°", "relative_energy_kcal_per_mol": 5.07}
{"conformer": "4", "shape": "C1-C2-C3-C4 0°; C4-C5-C6-C7 -1°", "relative_energy_kcal_per_mol": 5.85}

## C=Cc1cc(C=C)on1

{"conformer": "1", "shape": "C1-C2-C3-C4 0°; C4-C5-C6-C7 -179°", "relative_energy_kcal_per_mol": 0.00}
{"conformer": "2", "shape": "C1-C2-C3-C4 0°; C4-C5-C6-C7 0°", "relative_energy_kcal_per_mol": 0.86}
{"conformer": "3", "shape": "C1-C2-C3-C4 -179°; C4-C5-C6-C7 -180°", "relative_energy_kcal_per_mol": 1.59}
{"conformer": "4", "shape": "C1-C2-C3-C4 -180°; C4-C5-C6-C7 1°", "relative_energy_kcal_per_mol": 2.35}

## C=Cc1cc(CC)no1

{"conformer": "1", "shape": "C1-C2-C3-C4 -178°; C4-C5-C6-C7 64°", "relative_energy_kcal_per_mol": 0.00}
{"conformer": "2", "shape": "C1-C2-C3-C4 6°; C4-C5-C6-C7 65°", "relative_energy_kcal_per_mol": 0.86}